## Conformers (calculated, gas phase, atoms numbered as in the SMILES, hydrogens last, ±0.1 kcal/mol)

### CC(=O)C(O)(O)Cc1ccc(C#N)cc1

{"conformer": "1", "shape": "C1-C2-C4-O5 179°; C2-C4-O5-H19 -3°; C2-C4-O6-H20 91°; C2-C4-C7-C8 -53°; C4-C7-C8-C9 -66°; hydrogen bond O5-H···O3 1.92 Å", "delta_e_kcal_per_mol": 0.00}
{"conformer": "2", "shape": "C1-C2-C4-O5 -62°; C2-C4-O5-H19 -167°; C2-C4-O6-H20 14°; C2-C4-C7-C8 -178°; C4-C7-C8-C9 -85°; hydrogen bond O6-H···O3 1.99 Å", "delta_e_kcal_per_mol": 0.23}

### CC(=O)OCB[C@H]1CO1

{"conformer": "1", "shape": "C1-C2-O4-C5 -180°; C2-O4-C5-B6 178°; O4-C5-B6-C7 169°; C5-B6-C7-C8 -60°", "delta_e_kcal_per_mol": 0.00}
{"conformer": "2", "shape": "C1-C2-O4-C5 178°; C2-O4-C5-B6 170°; O4-C5-B6-C7 166°; C5-B6-C7-C8 -61°", "delta_e_kcal_per_mol": 0.03}

### CC[N@]1C[C@H]1N(C)C

{"conformer": "1", "shape": "C1-C2-N3-C4 156°; C4-C5-N6-C7 -89°", "delta_e_kcal_per_mol": 0.00}
{"conformer": "2", "shape": "C1-C2-N3-C4 -88°; C4-C5-N6-C7 145°", "delta_e_kcal_per_mol": 0.27}
{"conformer": "3", "shape": "C1-C2-N3-C4 158°; C4-C5-N6-C7 24°", "delta_e_kcal_per_mol": 0.33}
{"conformer": "4", "shape": "C1-C2-N3-C4 -86°; C4-C5-N6-C7 21°", "delta_e_kcal_per_mol": 0.64}
{"conformer": "5", "shape": "C1-C2-N3-C4 156°; C4-C5-N6-C7 -94°", "delta_e_kcal_per_mol": 1.25}

### Cc1cc(S(N)(=O)=O)c(N(C)c2cncc(CN)c2)c(C=O)n1

{"conformer": "1", "shape": "C3-C4-S5-N6 121°; C4-S5-N6-H28 94°; C4-C9-N10-C11 -95°; C9-N10-C12-C13 -33°; C15-C16-C17-N18 94°", "delta_e_kcal_per_mol": 0.00}
{"conformer": "2", "shape": "C3-C4-S5-N6 121°; C4-S5-N6-H28 -131°; C4-C9-N10-C11 -95°; C9-N10-C12-C13 -31°; C15-C16-C17-N18 -97°", "delta_e_kcal_per_mol": 0.35}
{"conformer": "3", "shape": "C3-C4-S5-N6 -122°; C4-S5-N6-H28 135°; C4-C9-N10-C11 96°; C9-N10-C12-C13 -156°; C15-C16-C17-N18 91°", "delta_e_kcal_per_mol": 0.59}
{"conformer": "4", "shape": "C3-C4-S5-N6 121°; C4-S5-N6-H28 -131°; C4-C9-N10-C11 -95°; C9-N10-C12-C13 -32°; C15-C16-C17-N18 -6°", "delta_e_kcal_per_mol": 0.94}
{"conformer": "5", "shape": "C3-C4-S5-N6 -102°; C4-S5-N6-H28 124°; C4-C9-N10-C11 103°; C9-N10-C12-C13 -33°; C15-C16-C17-N18 -133°", "delta_e_kcal_per_mol": 1.70}

### OB(O)[C@@H]1C=C[C@H](F)C=C1

{"conformer": "1", "shape": "H11-O1-B2-O3 0°; O1-B2-O3-H12 -180°; O1-B2-C4-C5 -120°", "delta_e_kcal_per_mol": 0.00}
{"conformer": "2", "shape": "H11-O1-B2-O3 -180°; O1-B2-O3-H12 -180°; O1-B2-C4-C5 -119°", "delta_e_kcal_per_mol": 3.20}
{"conformer": "3", "shape": "H11-O1-B2-O3 -1°; O1-B2-O3-H12 0°; O1-B2-C4-C5 -27°", "delta_e_kcal_per_mol": 6.09}

### OB(O)[C@@H]1C=C[C@@H](F)C=C1

{"conformer": "1", "shape": "H11-O1-B2-O3 -1°; O1-B2-O3-H12 180°; O1-B2-C4-C5 -80°", "delta_e_kcal_per_mol": 0.00}
{"conformer": "2", "shape": "H11-O1-B2-O3 0°; O1-B2-O3-H12 0°; O1-B2-C4-C5 -28°", "delta_e_kcal_per_mol": 3.99}